Computed isomers (isolated molecules, 298.15 K):

**C10H10N2O4 (±0.7 kcal/mol)**

isomer: enthalpy above the lowest of these (kcal/mol)
- NC(=O)CC(=O)OC(=O)Cc1ccncc1: 0.0
- O=C(CCO)/N=C/c1ccc([N+](=O)[O-])cc1: 88.9

**C14H18O (±0.2 kcal/mol)**

- CC(C)(C)c1cccc(/C=C/CC=O)c1: 0.0
- CC(C)(C)c1cccc(/C=C\CC=O)c1: 0.8

**C7H14O2Si (±0.5 kcal/mol)**

- C[Si](C)(C)/C=C/[C@H](O)C=O: 0.0
- C[Si](C)(C)/C=C/OCC=O: 7.3
- C=CO[C@H](/C=C/[SiH3])CCO: 47.4

**C7H12O3 (±0.2 kcal/mol)**

- CCC[C@H](C(=O)O)[C@H]1CO1: 0.0
- CCC[C@H](C(=O)O)[C@@H]1CO1: 0.0

**C13H13Cl (±0.6 kcal/mol)**

- Clc1ccc(C2=C[C@H]3CC[C@@H]2C3)cc1: 0.0
- ClC[C@@H]1C=C[C@H](c2ccccc2)C=C1: 5.6

**C11H10FNO2 (±0.2 kcal/mol)**

- N#C[C@](O)(Cc1ccc(F)cc1)[C@H]1CO1: 0.0
- N#C[C@](O)(Cc1ccc(F)cc1)[C@@H]1CO1: 0.6

**C13H14O (±0.2 kcal/mol)**

- C=C(C)CC(=O)/C=C/c1ccccc1: 0.0
- C=C(C)CC(=O)/C=C\c1ccccc1: 4.6

**C6H14Si (±0.3 kcal/mol)**

- C=CC[Si](C)(C)C: 0.0
- trimethylsilylcyclopropane (C[Si](C)(C)C1CC1): 7.1
- CC(C)(C)/C=C/[SiH3]: 25.9
- CC(C)/C=C/C[SiH3]: 27.4
- C=C(C)CCC[SiH3]: 28.5
- CC[SiH2]CC1CC1: 31.1
- C=CCCCC[SiH3]: 32.1
- CC[C@H]1CC[C@@H]1[SiH3]: 34.8